Bond dissociation enthalpies, computed (gas phase, 298.15 K, some bonds left out, machine-learned potential, ±0.5 kcal/mol)

**C1COCCOC1**

bond	radicals formed	bond dissociation enthalpy (kcal/mol)
C-H	[CH]1COCCCO1 + hydrogen atom ([H])	93.2
C-H	[CH]1CCOCCO1 + hydrogen atom ([H])	96.9
C-H	[CH]1COCCOC1 + hydrogen atom ([H])	97.3

**C1COc2onnc2C1**

bond	radicals formed	bond dissociation enthalpy (kcal/mol)
C-H	[CH]1CCc2nnoc2O1 + hydrogen atom ([H])	98.2
C-H	[CH]1COc2onnc2C1 + hydrogen atom ([H])	100.3

**C1CSC2CCC2C1**

bond	radicals formed	bond dissociation enthalpy (kcal/mol)
C-H	[CH]1CCC2CCC2S1 + hydrogen atom ([H])	92.5
C-H	C1CS[C]2CCC2C1 + hydrogen atom ([H])	93.8
C-H	C1CSC2CC[C]2C1 + hydrogen atom ([H])	96.6
C-H	[CH]1CCSC2CCC12 + hydrogen atom ([H])	97.3
C-H	[CH]1CSC2CCC2C1 + hydrogen atom ([H])	98.1
C-H	[CH]1CC2CCCSC12 + hydrogen atom ([H])	101.1
C-H	[CH]1CC2SCCCC12 + hydrogen atom ([H])	101.8

**C1CSC2CCCC2C1**

bond	radicals formed	bond dissociation enthalpy (kcal/mol)
C-H	C1CS[C]2CCCC2C1 + hydrogen atom ([H])	90.2
C-H	[CH]1CCC2CCCC2S1 + hydrogen atom ([H])	93.4
C-H	C1CSC2CCC[C]2C1 + hydrogen atom ([H])	95.0
C-H	[CH]1CC2CCCSC2C1 + hydrogen atom ([H])	96.7
C-H	[CH]1CCC2SCCCC12 + hydrogen atom ([H])	97.5
C-H	[CH]1CCC2CCCSC12 + hydrogen atom ([H])	97.7
C-H	[CH]1CSC2CCCC2C1 + hydrogen atom ([H])	98.3
C-H	[CH]1CCSC2CCCC12 + hydrogen atom ([H])	98.9